Enthalpies of homolysis, calculated (isolated molecules, 298.15 K, some bonds left out, ±1.9 kJ/mol)

BrC1NCCO1

| bond | radicals formed | enthalpy of homolysis (kJ/mol) |
| --- | --- | --- |
| C-Br | [Br] + [CH]1NCCO1 | 296 |
| C-H | Br[C]1NCCO1 + [H] | 397 |
| N-H | BrC1[N]CCO1 + [H] | 394 |
| C-H | BrC1N[CH]CO1 + [H] | 392 |
| C-H | BrC1NC[CH]O1 + [H] | 406 |

O=P(O)(O)OC=CCO

| bond | radicals formed | enthalpy of homolysis (kJ/mol) |
| --- | --- | --- |
| O-P | O=[P](O)OC=CCO + [OH] | 523 |
| O-P | O=[P](O)O + [O]C=CCO | 379 |
| C-O | [O]P(=O)(O)O + [CH]=CCO | 449 |
| C-C | [CH]=COP(=O)(O)O + [CH2]O | 433 |
| C-O | [CH2]C=COP(=O)(O)O + [OH] | 344 |
| O-H | [O]P(=O)(O)OC=CCO + [H] | 484 |
| C-H | O=P(O)(O)O[C]=CCO + [H] | 463 |
| C-H | O=P(O)(O)OC=[C]CO + [H] | 458 |
| C-H | O=P(O)(O)OC=C[CH]O + [H] | 351 |
| O-H | [O]CC=COP(=O)(O)O + [H] | 447 |

CSc1cnns1

| bond | radicals formed | enthalpy of homolysis (kJ/mol) |
| --- | --- | --- |
| C-S | [CH3] + [S]c1cnns1 | 283 |
| C-S | C[S] + [c]1cnns1 | 383 |
| C-H | [CH2]Sc1cnns1 + [H] | 398 |
| C-H | CSc1[c]nns1 + [H] | 487 |

CSCC(=O)OCF

| bond | radicals formed | enthalpy of homolysis (kJ/mol) |
| --- | --- | --- |
| C-S | [CH3] + O=C(C[S])OCF | 315 |
| C-S | C[S] + [CH2]C(=O)OCF | 285 |
| C-C | [CH2]SC + O=[C]OCF | 355 |
| C-O | CSC[C]=O + [O]CF | 393 |
| C-O | CSCC([O])=O + [CH2]F | 381 |
| C-F | [CH2]OC(=O)CSC + [F] | 481 |
| C-H | [CH2]SCC(=O)OCF + [H] | 397 |
| C-H | CS[CH]C(=O)OCF + [H] | 356 |
| C-H | CSCC(=O)O[CH]F + [H] | 426 |

CSNC(N)=O

| bond | radicals formed | enthalpy of homolysis (kJ/mol) |
| --- | --- | --- |
| C-S | [CH3] + NC(=O)N[S] | 260 |
| N-S | C[S] + [NH]C(N)=O | 305 |
| C-N | CS[NH] + N[C]=O | 320 |
| C-N | CSN[C]=O + [NH2] | 415 |
| C-H | [CH2]SNC(N)=O + [H] | 401 |
| N-H | CS[N]C(N)=O + [H] | 368 |
| N-H | CSNC([NH])=O + [H] | 465 |

C#CC=CCC

| bond | radicals formed | enthalpy of homolysis (kJ/mol) |
| --- | --- | --- |
| C-C | [C]#C + [CH]=CCC | 582 |
| C-C | [CH]=CC#C + [CH2]C | 432 |
| C-C | C#CC=C[CH2] + [CH3] | 299 |
| C-H | [C]#CC=CCC + [H] | 543 |
| C-H | C#C[C]=CCC + [H] | 425 |
| C-H | C#CC=[C]CC + [H] | 459 |
| C-H | C#CC=C[CH]C + [H] | 337 |
| C-H | C#CC=CC[CH2] + [H] | 427 |

CN(C)CC(Br)CO

| bond | radicals formed | enthalpy of homolysis (kJ/mol) |
| --- | --- | --- |
| C-N | [CH3] + C[N]CC(Br)CO | 332 |
| C-N | C[N]C + [CH2]C(Br)CO | 330 |
| C-C | [CH2]N(C)C + OC[CH]Br | 353 |
| C-Br | CN(C)C[CH]CO + [Br] | 300 |
| C-C | CN(C)C[CH]Br + [CH2]O | 374 |
| C-O | [CH2]C(Br)CN(C)C + [OH] | 400 |
| C-H | [CH2]N(C)CC(Br)CO + [H] | 395 |
| C-H | CN(C)C[C](Br)CO + [H] | 413 |
| O-H | CN(C)CC(Br)C[O] + [H] | 453 |

FCCCCC(F)(F)F

| bond | radicals formed | enthalpy of homolysis (kJ/mol) |
| --- | --- | --- |
| C-F | [F] + [CH2]CCCC(F)(F)F | 472 |
| C-C | [CH2]F + [CH2]CCC(F)(F)F | 384 |
| C-C | [CH2]CF + [CH2]CC(F)(F)F | 380 |
| C-C | [CH2]CCF + [CH2]C(F)(F)F | 389 |
| C-C | [CH2]CCCF + F[C](F)F | 424 |
| C-F | FCCCC[C](F)F + [F] | 534 |
| C-H | F[CH]CCCC(F)(F)F + [H] | 416 |
| C-H | FC[CH]CCC(F)(F)F + [H] | 420 |
| C-H | FCC[CH]CC(F)(F)F + [H] | 418 |
| C-H | FCCC[CH]C(F)(F)F + [H] | 426 |